Calculated bonds broken and formed (isolated molecules, 298.15 K, bond dissociation enthalpies in kcal/mol, from a machine-learned potential, ±0.6 kcal/mol)

FC(F)(F)CC=NCS + chloromethane, CCl -> CC=NCS + FC(F)(F)CCl
Broken: C-C in FC(F)(F)CC=NCS 92.5, C-Cl in chloromethane, CCl 83.6
Formed: C-C in CC=NCS 91.9, C-Cl in FC(F)(F)CCl 82.6
ΔH = 176.1 - 174.5 = 1.6 kcal/mol

COC(=O)c1ccc2cc(C(=O)O)oc2c1 + ammonia, N -> hydroxylamine, NO + COC(=O)c1ccc2cc(C=O)oc2c1
Broken: O-C in COC(=O)c1ccc2cc(C(=O)O)oc2c1 109.0, N-H in ammonia, N 107.2
Formed: O-N in hydroxylamine, NO 63.6, C-H in COC(=O)c1ccc2cc(C=O)oc2c1 91.6
ΔH = 216.2 - 155.2 = 61.0 kcal/mol